Reaction enthalpies from bond strengths (calculated, isolated molecules, 298.15 K, bond dissociation enthalpies in kcal/mol, ±0.5 kcal/mol)

CC=C=Cc1ccc(C)cc1 + hydrogen chloride (Cl) → Cc1ccc(Cl)cc1 + C=C=CC
Broken: C-C in CC=C=Cc1ccc(C)cc1 95.5, Cl-H in hydrogen chloride (Cl) 103.0
Formed: C-Cl in Cc1ccc(Cl)cc1 97.2, C-H in C=C=CC 89.8
ΔH = 198.5 - 187.0 = 11.5 kcal/mol

CC=C=Cc1ccc(N)cc1 + hydrogen chloride (Cl) → CC=C=CCl + aniline (Nc1ccccc1)
Broken: C-C in CC=C=Cc1ccc(N)cc1 96.1, Cl-H in hydrogen chloride (Cl) 103.0
Formed: C-Cl in CC=C=CCl 71.1, C-H in aniline (Nc1ccccc1) 113.6
ΔH = 199.1 - 184.7 = 14.4 kcal/mol

CC=C=Cc1ccc(OC)cc1 + chlorine (ClCl) → hydrogen chloride (Cl) + CC=C=Cc1ccc(OC)c(Cl)c1
Broken: H-C in CC=C=Cc1ccc(OC)cc1 112.5, Cl-Cl in chlorine (ClCl) 57.8
Formed: H-Cl in hydrogen chloride (Cl) 103.0, C-Cl in CC=C=Cc1ccc(OC)c(Cl)c1 95.1
ΔH = 170.3 - 198.1 = -27.8 kcal/mol

CCC=C=CCCC#N + hydrogen fluoride (F) → N#CCCF + C=C=CCC
Broken: C-C in CCC=C=CCCC#N 80.7, F-H in hydrogen fluoride (F) 136.3
Formed: C-F in N#CCCF 112.4, C-H in C=C=CCC 90.0
ΔH = 217.0 - 202.4 = 14.6 kcal/mol

CCC=C=CCF + water (O) → CCC=C=CO + fluoromethane (CF)
Broken: C-C in CCC=C=CCF 80.6, O-H in water (O) 118.6
Formed: C-O in CCC=C=CO 83.8, C-H in fluoromethane (CF) 101.0
ΔH = 199.2 - 184.8 = 14.4 kcal/mol